**Computed enthalpies of isomers (gas phase, 298.15 K, from a machine-learned potential, ±0.2 kcal/mol)**

C5H9NOS

isomer        enthalpy above the lowest of these (kcal/mol)
CSC/C=N/CC=O  0.0
CSC/C=N\CC=O  3.5

C12H13NO2S

isomer                            enthalpy above the lowest of these (kcal/mol)
C=C[C@@H](Oc1ccccc1)S/C=C\C(N)=O  0.0
C=C[C@@H](Oc1ccccc1)S/C=C/C(N)=O  0.6